One bond to hydrogen stretched or pressed: calculated positions (Å) and forces (eV/Å, ±0.009); atoms in the order of the SMILES, hydrogens last

molecule	bond	relaxed length (Å)	length (Å)	force on H, away from its neighbour (eV/Å)	energy above the relaxed shape (eV)
C=CC/C=C/S(C)(=O)=O	C7–H19	1.088	1.196	-2.720	0.164

C=CC/C=C/S(C)(=O)=O:

atom x y z Fx Fy Fz
C1 -1.818 -2.478 -1.046 0.002 -0.018 0.011
C2 -1.947 -1.408 -0.266 -0.004 0.020 0.012
C3 -1.239 -1.229 1.039 0.013 0.005 0.002
C4 -0.290 -0.068 1.079 -0.011 -0.015 0.024
C5 0.053 0.668 0.025 0.005 0.023 -0.015
S6 1.107 2.053 0.225 -0.051 -0.003 -0.098
C7 2.571 1.584 -0.643 -0.615 -0.559 -2.340
O8 0.518 3.152 -0.483 0.000 0.003 0.021
O9 1.441 2.182 1.614 0.025 -0.008 -0.015
H10 -2.358 -2.564 -1.977 -0.005 -0.001 -0.015
H11 -1.174 -3.302 -0.766 0.006 0.004 -0.004
H12 -2.600 -0.599 -0.574 -0.001 -0.001 -0.001
H13 -0.686 -2.137 1.294 0.002 -0.008 0.001
H14 -1.967 -1.087 1.842 -0.008 0.001 0.003
H15 0.139 0.194 2.040 -0.005 -0.008 -0.014
H16 -0.321 0.511 -0.978 0.007 -0.002 0.009
H17 3.229 2.449 -0.612 0.004 0.012 -0.078
H18 3.026 0.734 -0.142 -0.016 -0.036 -0.077
H19 2.286 1.324 -1.775 0.654 0.590 2.573